**Calculated electron affinities of radicals (isolated molecules, 298.15 K, machine-learned potential, ±0.02 eV)**

radical: anion, electron affinity (eV)
CCCO[CH]C=O: CCCO[CH-]C=O, 1.500
[O]CC1CCN(C=O)CC1: O=CN1CCC(C[O-])CC1, 2.314
[CH2]S(=O)C=CC(=O)OCc1ccc(C#N)cc1: [CH2-]S(=O)C=CC(=O)OCc1ccc(C#N)cc1, 2.371
CN(C)C1CCCC1C[NH]: CN(C)C1CCCC1C[NH-], 0.866
COc1ccc([NH])[nH]1: COc1ccc([NH-])[nH]1, 0.717
COC1=CC=C(N)[N]1: COc1ccc(N)[n-]1, 1.215
CCC1=C[N]C(C)=N1: CCc1c[n-]c(C)n1, 2.320